Isomers, computed (gas phase, 298.15 K):

C8H12O (±0.8 kJ/mol):

| isomer | relative enthalpy (kJ/mol) |
| --- | --- |
| C#C[C@@H]1CC[C@H](OC)C1 | 1.9 |
| C#C[C@@H]1CC[C@@H](OC)C1 | 0.0 |

C11H21F (±0.9 kJ/mol):

| isomer | relative enthalpy (kJ/mol) |
| --- | --- |
| CCC[C@@H](C)[C@@]1(F)CC[C@H](C)C1 | 1.0 |
| CCC[C@@H](C)[C@]1(F)CC[C@@H](C)C1 | 1.0 |
| CCC[C@@H](C)[C@]1(F)CC[C@H](C)C1 | 0.1 |
| CCC[C@@H](C)[C@@]1(F)CC[C@@H](C)C1 | 0.0 |

C4H7NO2S (±0.8 kJ/mol):

| isomer | relative enthalpy (kJ/mol) |
| --- | --- |
| NC(=O)/C=C(/O)CS | 32.9 |
| NC(=O)/C=C(\O)CS | 0.0 |

C15H15F3 (±1.2 kJ/mol):

| isomer | relative enthalpy (kJ/mol) |
| --- | --- |
| C=CC/C(=C/c1ccc(C(F)(F)F)cc1)C1CC1 | 2.0 |
| C=CC/C(=C\c1ccc(C(F)(F)F)cc1)C1CC1 | 0.0 |

C7H14O2S (±0.8 kJ/mol):

| isomer | relative enthalpy (kJ/mol) |
| --- | --- |
| C[S@@](=O)C[C@@H](CO)C1CC1 | 3.0 |
| C[S@@](=O)C[C@H](CO)C1CC1 | 0.0 |

C15H22N2Si (±3 kJ/mol):

| isomer | relative enthalpy (kJ/mol) |
| --- | --- |
| C[Si](C)(C)[C@@H]1[C@H]2CC[C@H](C#Cc3cc[nH]n3)C[C@@H]21 | 413.2 |
| CC(C)(C[Si](C)(C)C)c1ccc2ncncc2c1 | 0.0 |

C8H18N2OS2 (±1 kJ/mol):

| isomer | relative enthalpy (kJ/mol) |
| --- | --- |
| CC[C@@H]1[C@@H](O)[C@H](NN)SC[C@@H]1SC | 8.9 |
| CC[C@@H]1[C@@H](O)[C@@H](NN)SC[C@H]1SC | 3.7 |
| CC[C@@H]1[C@@H](O)[C@@H](NN)SC[C@@H]1SC | 3.6 |
| CC[C@@H]1[C@@H](O)[C@H](NN)SC[C@H]1SC | 0.0 |

C9H9ClO2 (±2 kJ/mol):

| isomer | relative enthalpy (kJ/mol) |
| --- | --- |
| Clc1ccc(C2COOC2)cc1 | 271.4 |
| O=C[C@@H](/C=C/CCl)c1ccco1 | 151.9 |
| O=C1[C@@H](Cl)CC[C@@H]1c1ccco1 | 63.6 |
| O=CC[C@@H](O)c1ccc(Cl)cc1 | 21.1 |
| O=C(CCO)c1ccc(Cl)cc1 | 0.0 |